Electron affinities of radicals, calculated (isolated molecules, 298.15 K, machine-learned potential, ±0.5 kcal/mol):

radical,anion,electron affinity (kcal/mol)
CC(C)[C]1CC(C2CC2)CCC1=O,CC(C)[C-]1CC(C2CC2)CCC1=O,37.4
CC(C)C1CC(C2CC2)C[CH]C1=O,CC(C)C1CC(C2CC2)C[CH-]C1=O,39.1
O=C(O)[CH]NC(=O)OCS,O=C(O)[CH-]NC(=O)OCS,43.0
[CH2]C(=O)NCC(C)C[N+](=O)[O-],[CH2-]C(=O)NCC(C)C[N+](=O)[O-],45.3
[NH]c1ccc(NC(=O)NCN)cc1,[NH-]c1ccc(NC(=O)NCN)cc1,46.4
[CH2]C(=O)Nc1ccc2ccccc2c1,[CH2-]C(=O)Nc1ccc2ccccc2c1,47.1
O=C([CH]Cl)Nc1cccc(S)c1,O=C([CH-]Cl)Nc1cccc(S)c1,51.1
NCNC(=O)[N]c1ccc(N)cc1,NCNC(=O)[N-]c1ccc(N)cc1,52.5
NCC(C[O])CCCl,NCC(C[O-])CCCl,55.1
O=C(CCl)Nc1cccc([S])c1,O=C(CCl)Nc1cccc([S-])c1,60.1
O=C(O)CNC(=O)OC[S],O=C(O)CNC(=O)OC[S-],63.0
NC[N]C(=O)Nc1ccc(N)cc1,NC[N-]C(=O)Nc1ccc(N)cc1,63.4
CC(=O)[N]c1ccc2ccccc2c1,CC(=O)[N-]c1ccc2ccccc2c1,63.4
FC(F)(F)OC1=C[N]C=N1,FC(F)(F)Oc1c[n-]cn1,66.9
CC(=O)[N]CC(C)C[N+](=O)[O-],CC(=O)[N-]CC(C)C[N+](=O)[O-],72.5
O=C(CCl)[N]c1cccc(S)c1,O=C(CCl)[N-]c1cccc(S)c1,72.7
COC([O])(CF)Cc1ccc(C(F)(F)F)cc1,COC([O-])(CF)Cc1ccc(C(F)(F)F)cc1,73.7
O=C(O)C[N]C(=O)OCS,O=C(O)C[N-]C(=O)OCS,88.7
[O]C(=O)CNC(=O)OCS,O=C([O-])CNC(=O)OCS,95.7